Calculated positions (Å), relaxed molecules. Atoms in the order of the SMILES, hydrogens last

CC/C=C\S

C1: at (1.521, 0.970, -0.509)
C2: at (0.667, -0.291, -0.619)
C3: at (-0.788, 0.004, -0.441)
C4: at (-1.545, -0.404, 0.580)
S5: at (-0.936, -1.404, 1.898)
H6: at (1.215, 1.710, -1.247)
H7: at (1.418, 1.419, 0.478)
H8: at (2.574, 0.743, -0.674)
H9: at (0.821, -0.748, -1.599)
H10: at (0.993, -1.025, 0.120)
H11: at (-1.263, 0.625, -1.192)
H12: at (-2.589, -0.132, 0.643)
H13: at (-2.091, -1.468, 2.564)

Bonds of each atom but hydrogen, with their lengths:
C1: C2 1.527, H6 1.089, H7 1.089, H8 1.090
C2: C1 1.527, C3 1.495, H9 1.092, H10 1.091
C3: C2 1.495, C4 1.335, H11 1.084
C4: C3 1.335, S5 1.763, H12 1.081
S5: C4 1.763, H13 1.335

Angles: C1–C2–C3 112°, C2–C3–C4 126°, C3–C4–S5 123°

NC[SiH2]Cc1ccccc1

N1: at (-1.610, -0.087, -2.527)
C2: at (-1.762, -0.936, -1.335)
Si3: at (-2.169, 0.133, 0.151)
C4: at (-0.801, 1.383, 0.446)
C5: at (0.515, 0.693, 0.664)
C6: at (1.339, 0.377, -0.419)
C7: at (2.536, -0.304, -0.225)
C8: at (2.928, -0.685, 1.054)
C9: at (2.113, -0.379, 2.139)
C10: at (0.916, 0.302, 1.943)
H11: at (-2.488, 0.364, -2.750)
H12: at (-1.364, -0.645, -3.334)
H13: at (-2.505, -1.735, -1.444)
H14: at (-0.805, -1.422, -1.134)
H15: at (-3.448, 0.841, -0.103)
H16: at (-2.332, -0.724, 1.347)
H17: at (-1.062, 1.998, 1.309)
H18: at (-0.750, 2.039, -0.425)
H19: at (1.030, 0.664, -1.416)
H20: at (3.165, -0.534, -1.074)
H21: at (3.859, -1.212, 1.205)
H22: at (2.408, -0.669, 3.136)
H23: at (0.286, 0.536, 2.792)

Bonds of each atom but hydrogen, with their lengths:
N1: C2 1.471, H11 1.012, H12 1.011
C2: N1 1.471, Si3 1.875, H13 1.097, H14 1.092
Si3: C2 1.875, C4 1.876, H15 1.484, H16 1.480
C4: Si3 1.876, C5 1.502, H17 1.091, H18 1.092
C5: C4 1.502, C6 1.397, C10 1.396
C6: C5 1.397, C7 1.391, H19 1.083
C7: C6 1.391, C8 1.391, H20 1.081
C8: C7 1.391, C9 1.391, H21 1.080
C9: C8 1.391, C10 1.391, H22 1.079
C10: C5 1.396, C9 1.391, H23 1.083

Angles: N1–C2–Si3 110°, C2–Si3–C4 110°, Si3–C4–C5 111°, C4–C5–C6 121°, C4–C5–C10 121°, C6–C5–C10 119°, C5–C6–C7 121°, C6–C7–C8 120°, C7–C8–C9 119°, C8–C9–C10 120°, C5–C10–C9 121°